# Geometry, computed (gas phase, Å, at the energy minimum)

33
C14H18O
H 2.085 -0.207 -0.004
H 0.235 2.521 1.913
C -2.795 -3.422 -1.082
H -1.685 -1.723 -1.895
C -1.879 -0.443 0.558
C 2.577 1.684 0.711
C 0.274 0.688 0.778
H -3.840 -3.727 -1.035
H 4.256 0.605 -0.044
C 3.927 2.466 -1.793
H -2.682 -3.539 1.188
H -2.237 -4.152 -1.664
H 2.839 2.563 -1.795
C 4.034 1.591 0.382
C -2.666 -1.934 -1.472
H 2.251 2.617 1.157
H -3.432 -1.491 -2.105
C -2.470 0.577 1.299
O 4.466 2.613 -0.497
H -3.531 0.537 1.505
C -2.259 -3.046 0.315
C -1.707 1.640 1.778
H 4.190 1.490 -2.216
C 1.709 0.695 0.470
C -0.506 -0.370 0.311
H -0.024 -1.153 -0.263
C -0.347 1.698 1.524
C -2.695 -1.585 0.038
H -3.732 -1.458 0.353
H -1.173 -3.122 0.353
H 4.634 1.717 1.283
H -2.178 2.421 2.358
H 4.361 3.249 -2.407

Structure: COC/C=C/c1cccc(C2CCC2)c1

33
C14H18O
H 1.303 -3.474 -1.149
C -0.604 2.818 0.409
H 3.134 1.860 1.430
C -2.525 -0.864 1.365
C 0.322 -3.109 -1.441
H -3.181 -0.832 2.228
C 2.057 0.604 -1.199
C -0.525 0.428 0.592
C 2.639 1.128 0.795
H 2.061 0.892 -2.248
C -1.849 0.400 1.033
C 0.110 1.628 0.271
O -0.369 -2.768 -0.261
C -2.421 -2.024 0.703
C 3.396 0.577 -0.431
C 1.540 1.642 -0.172
H -0.206 -3.891 -1.995
H 3.905 -0.379 -0.327
H -1.539 -1.291 -1.107
H 0.016 -0.507 0.524
H 1.805 2.645 -0.511
C -1.650 -2.233 -0.560
C -2.534 1.610 1.191
H 0.441 -2.239 -2.096
H -0.124 3.757 0.166
H -3.554 1.602 1.553
H 4.094 1.312 -0.828
H -2.453 3.741 0.987
H 2.249 0.319 1.413
C -1.916 2.810 0.873
H -2.189 -2.936 -1.206
H 1.528 -0.342 -1.087
H -2.959 -2.882 1.087

Structure: COC/C=C\c1cccc(C2CCC2)c1